## Reaction energies (calculated, gas phase, 298.15 K, ±3 kJ/mol)

reaction	type	heat of reaction (kJ/mol)	Gibbs energy of reaction (kJ/mol)	log10 K
O=C(B(O)O)C1CO1 + hydrogen, [H][H] → OB(O)C(O)C1CO1	hydrogenation of the C=O bond	-97.1	-58.6	10.3
O=C(B(O)O)C1CO1 + methylamine, CN → CN=C(B(O)O)C1CO1 + water, O	imine formation with methylamine	-33.8	-27.4	4.8
O=C(B(O)O)C1CO1 + methanol, CO → COC(O)(B(O)O)C1CO1	addition of methanol to the carbonyl group	-55.7	1.3	-0.2
O=C(B(O)O)C1CO1 + water, O → OB(O)C(O)(O)C1CO1	hydration of the carbonyl group	-36.8	12.9	-2.3
O=C(C(F)F)C1CO1 + chlorine, ClCl → O=C(C(F)F)C1OC1Cl + hydrogen chloride, Cl	chlorination of a saturated carbon	-122.1	-121.6	21.3
O=C(C(F)F)C1CO1 + hydrogen, [H][H] → OC(C(F)F)C1CO1	hydrogenation of the C=O bond	-102.9	-64.7	11.3
O=C(C(F)F)C1CO1 + chlorine, ClCl → O=C(C(F)F)C1(Cl)CO1 + hydrogen chloride, Cl	chlorination of a saturated carbon	-109.4	-107.5	18.8
O=C(C(F)F)C1CO1 + hydrogen cyanide, C#N → N#CC(O)(C(F)F)C1CO1	addition of hydrogen cyanide to the carbonyl group	-67.4	-19.1	3.3
O=C(C1CCC1)C1CO1 + hydrogen, [H][H] → CCCCC(=O)C1CO1	opening of the four-membered ring with hydrogen	-143.0	-113.9	20.0
O=C(C1CCC1)C1CO1 + methanol, CO → COC(O)(C1CCC1)C1CO1	addition of methanol to the carbonyl group	-45.3	12.3	-2.2
O=C(C1CCC1)C1CO1 + water, O → O=C(C(O)CO)C1CCC1	opening of the epoxide with water	-107.9	-59.7	10.5
O=C(C1CCC1)C1CO1 + chlorine, ClCl → O=C(C1CO1)C1CCC1Cl + hydrogen chloride, Cl	chlorination of a saturated carbon	-130.7	-127.7	22.4